Relaxed molecules, computed positions (Å). Atoms in the order of the SMILES, hydrogens last

## CC[C@@H](C)P(C)(C)=O

23
CC[C@@H](C)P(C)(C)=O
C 2.039 -1.783 -1.118
C 1.257 -0.478 -1.039
C 0.000 -0.580 -0.168
C 0.316 -0.886 1.294
P -1.015 0.911 -0.413
C -2.554 0.613 0.480
C -0.208 2.235 0.508
O -1.224 1.231 -1.841
H 2.882 -1.684 -1.801
H 1.405 -2.590 -1.484
H 2.435 -2.080 -0.148
H 0.959 -0.163 -2.039
H 1.904 0.310 -0.641
H -0.626 -1.384 -0.576
H -0.580 -0.898 1.915
H 1.006 -0.149 1.706
H 0.786 -1.864 1.388
H -3.193 1.484 0.344
H -3.053 -0.252 0.045
H -2.395 0.447 1.543
H -0.810 3.136 0.398
H 0.774 2.425 0.076
H -0.101 1.998 1.565

Double bond: P5=O8

Angles: C1–C2–C3 113°, C2–C3–C4 113°, C2–C3–P5 109°, C4–C3–P5 114°, C3–P5–C6 106°, C3–P5–C7 106°, C3–P5–O8 113°, C6–P5–C7 104°, C6–P5–O8 113°, C7–P5–O8 113°

C3 [C@@H]: H14, C4, P5 clockwise seen from C2

## O=[N+]([O-])c1ccc([C@@H](O)[C@H](O)CC(F)(F)F)cc1

28
O=[N+]([O-])c1ccc([C@@H](O)[C@H](O)CC(F)(F)F)cc1
O 0.419 -2.146 4.660
N 1.252 -1.513 4.028
O 2.278 -1.045 4.497
C 0.998 -1.298 2.597
C 1.915 -0.567 1.860
C 1.667 -0.372 0.508
C 0.522 -0.895 -0.089
C 0.232 -0.639 -1.543
O -0.239 -1.836 -2.122
C -0.823 0.454 -1.729
O -1.076 0.463 -3.127
C -0.341 1.810 -1.235
C -1.450 2.820 -1.135
F -2.378 2.450 -0.246
F -0.995 4.017 -0.766
F -2.091 2.987 -2.311
C -0.376 -1.637 0.679
C -0.144 -1.842 2.030
H 2.797 -0.174 2.341
H 2.377 0.185 -0.088
H 1.150 -0.307 -2.043
H -0.619 -1.591 -2.972
H -1.721 0.149 -1.181
H -1.784 1.083 -3.316
H 0.086 1.725 -0.235
H 0.417 2.201 -1.910
H -1.246 -2.069 0.205
H -0.823 -2.412 2.644

Double bond: O1=N2
Aromatic bonds: C4:C5, C4:C18, C5:C6, C6:C7, C7:C17, C17:C18

Angles: O1–N2–O3 125°, O1–N2–C4 117°, O3–N2–C4 118°, N2–C4–C5 119°, N2–C4–C18 119°, C5–C4–C18 122°, C4–C5–C6 118°, C5–C6–C7 121°, C6–C7–C8 121°, C6–C7–C17 120°, C8–C7–C17 120°, C7–C8–O9 108°, C7–C8–C10 112°, O9–C8–C10 109°, C8–C10–O11 104°, C8–C10–C12 112°, O11–C10–C12 112°, C10–C12–C13 113°, C12–C13–F14 112°, C12–C13–F15 112°, C12–C13–F16 112°, F14–C13–F15 108°, F14–C13–F16 106°, F15–C13–F16 107°, C7–C17–C18 120°, C4–C18–C17 119°

C8 [C@@H]: H21, O9, C10 clockwise seen from C7
C10 [C@H]: H23, O11, C12 anticlockwise seen from C8

## COCC(=O)/C=C(/O)OC

20
COCC(=O)/C=C(/O)OC
C -1.325 2.679 1.702
O -0.500 1.622 2.146
C -0.228 0.691 1.145
C 0.800 1.176 0.126
O 1.266 2.300 0.201
C 1.230 0.285 -0.950
C 0.841 -0.986 -1.185
O 1.316 -1.732 -2.202
O -0.053 -1.632 -0.442
C -0.349 -2.993 -0.773
H -0.839 3.262 0.921
H -2.279 2.290 1.331
H -1.512 3.316 2.563
H -1.140 0.397 0.610
H 0.159 -0.207 1.627
H 1.957 0.716 -1.623
H 1.960 -1.207 -2.686
H -1.100 -3.295 -0.052
H 0.538 -3.614 -0.675
H -0.743 -3.069 -1.782

Double bonds: C4=O5, C6=C7

Angles: C1–O2–C3 113°, O2–C3–C4 113°, C3–C4–O5 121°, C3–C4–C6 120°, O5–C4–C6 120°, C4–C6–C7 128°, C6–C7–O8 123°, C6–C7–O9 124°, O8–C7–O9 113°, C7–O9–C10 118°

C6=C7 Z: C4 and O9 on the same side

## COCC/C(=N\Cc1ccc(F)cc1)OC

32
COCC/C(=N\Cc1ccc(F)cc1)OC
C -1.335 3.751 0.092
O -0.503 2.706 -0.359
C -0.416 2.681 -1.766
C 0.397 1.464 -2.166
C -0.305 0.189 -1.796
N -0.083 -0.602 -0.834
C 0.979 -0.281 0.103
C 1.041 -1.277 1.236
C 1.792 -0.970 2.371
C 1.912 -1.872 3.422
C 1.263 -3.089 3.318
F 1.371 -3.969 4.331
C 0.506 -3.426 2.214
C 0.399 -2.509 1.171
O -1.311 -0.052 -2.667
C -2.099 -1.205 -2.389
H -0.954 4.725 -0.230
H -1.348 3.712 1.177
H -2.354 3.631 -0.287
H 0.068 3.594 -2.131
H -1.417 2.625 -2.207
H 0.537 1.476 -3.248
H 1.374 1.511 -1.690
H 0.839 0.720 0.515
H 1.948 -0.288 -0.409
H 2.289 -0.010 2.439
H 2.487 -1.643 4.306
H 0.012 -4.385 2.177
H -0.193 -2.743 0.300
H -2.864 -1.226 -3.159
H -1.488 -2.105 -2.432
H -2.546 -1.133 -1.400

Double bond: C5=N6
Aromatic bonds: C8:C9, C8:C14, C9:C10, C10:C11, C11:C13, C13:C14

Angles: C1–O2–C3 112°, O2–C3–C4 108°, C3–C4–C5 111°, C4–C5–N6 130°, C4–C5–O15 110°, N6–C5–O15 121°, C5–N6–C7 119°, N6–C7–C8 112°, C7–C8–C9 119°, C7–C8–C14 122°, C9–C8–C14 119°, C8–C9–C10 121°, C9–C10–C11 118°, C10–C11–F12 119°, C10–C11–C13 122°, F12–C11–C13 119°, C11–C13–C14 119°, C8–C14–C13 121°, C5–O15–C16 115°

C5=N6 E: O15 and C7 on opposite sides